## Conformers of CCCC(=O)SC (calculated, isolated molecules, atoms numbered as in the SMILES, hydrogens last, ±0.4 kJ/mol)

{"conformer": "1", "shape": "C1-C2-C3-C4 -66°; C2-C3-C4-O5 -47°; C3-C4-S6-C7 178°", "relative_energy_kj_per_mol": 0.0}
{"conformer": "2", "shape": "C1-C2-C3-C4 66°; C2-C3-C4-O5 37°; C3-C4-S6-C7 -177°", "relative_energy_kj_per_mol": 0.1}
{"conformer": "3", "shape": "C1-C2-C3-C4 179°; C2-C3-C4-O5 -66°; C3-C4-S6-C7 -178°", "relative_energy_kj_per_mol": 1.1}
{"conformer": "4", "shape": "C1-C2-C3-C4 180°; C2-C3-C4-O5 1°; C3-C4-S6-C7 180°", "relative_energy_kj_per_mol": 1.9}